# Computed conformers (isolated molecules, atoms numbered as in the SMILES, hydrogens last, ±0.4 kJ/mol)

## CS(=O)(=O)[C@H]1C[C@H](F)CO1

conformer	shape	relative energy (kJ/mol)
1	C1-S2-C5-C6 -175°	0.00
2	C1-S2-C5-C6 -72°	18.34
3	C1-S2-C5-C6 66°	18.82

## CS(=O)(=O)[C@H]1C[C@@H](F)CO1

conformer	shape	relative energy (kJ/mol)
1	C1-S2-C5-C6 -176°	0.00
2	C1-S2-C5-C6 -70°	3.63
3	C1-S2-C5-C6 -71°	14.00
4	C1-S2-C5-C6 27°	20.43

## CS(=O)(=O)[C@H]1C[C@@H](N)CO1

conformer	shape	relative energy (kJ/mol)
1	C1-S2-C5-C6 -172°; C6-C7-N8-H18 -68°; hydrogen bond N8-H···O3 2.15 Å	0.00
2	C1-S2-C5-C6 -174°; C6-C7-N8-H18 64°	1.52
3	C1-S2-C5-C6 -175°; C6-C7-N8-H18 -176°	6.31
4	C1-S2-C5-C6 70°; C6-C7-N8-H18 67°; hydrogen bond N8-H···O4 2.24 Å	16.31
5	C1-S2-C5-C6 -70°; C6-C7-N8-H18 -59°	16.71

## CS(=O)(=O)[C@H]1C[C@H]([N+](=O)[O-])CO1

conformer	shape	relative energy (kJ/mol)
1	C1-S2-C5-C6 -176°; C6-C7-N8-O9 -12°	0.00
2	C1-S2-C5-C6 -173°; C6-C7-N8-O9 130°	4.16